## Geometry and vibrations, calculated (gas phase, Å, at the energy minimum)

### C[C@H](c1c[nH]c2c1CCCC2)c1nccc2ccccc12, C19H20N2

41
C[C@H](c1c[nH]c2c1CCCC2)c1nccc2ccccc12 C19H20N2
H -2.7248 1.0153 4.4757
H 0.6425 1.5346 -0.3788
C -1.3515 -0.8671 2.0138
H 1.9671 1.7631 3.8171
H 2.5575 -1.7947 -0.9645
H -1.0420 0.8672 -4.3870
C -1.2393 -2.0507 -1.4669
C 1.9929 -2.5562 -0.4313
H -0.6443 3.1150 -3.6043
C -2.3037 -0.3597 2.8619
C -0.6217 2.3268 -2.8513
C -1.9638 0.6231 3.8158
C 1.0336 -0.9181 1.2387
C 0.8204 1.9814 -2.4842
C -0.0759 -0.1225 -1.5276
C -1.3703 1.0959 -3.3683
H -2.5752 -1.4464 -2.9934
C -0.1761 -1.3988 -0.8889
N 2.2751 -0.5003 1.3306
C 0.3262 0.5706 3.0426
C -0.6746 1.0807 3.9041
H -3.3239 -0.7107 2.7970
H 2.6417 -2.9726 0.3371
H -2.4432 1.2964 -3.4177
C -1.0829 -0.0498 -2.4593
C -0.0101 -0.4158 2.0858
H 1.9030 0.6323 -1.1820
H -1.6284 -1.6020 1.2734
N -1.7838 -1.2253 -2.4203
C 0.8863 1.0066 -1.3074
H -1.6465 -3.0287 -1.2748
H -1.1329 2.7096 -1.9642
H 1.3074 1.5280 -3.3523
H 1.3736 2.8902 -2.2444
C 0.7254 -1.9616 0.1787
H -0.4035 1.8336 4.6322
C 1.6708 1.0080 3.1019
H 1.7140 -3.3401 -1.1341
C 2.5820 0.4543 2.2502
H 3.6197 0.7594 2.2719
H 0.1793 -2.7708 0.6746

Vibrational wavenumbers, cm⁻¹: 18, 42, 52, 95, 120, 131, 150, 172, 204, 227, 256, 279, 284, 302, 323, 389, 401, 419, 431, 443, 470, 471, 496, 521, 536, 552, 618, 635, 644, 679, 685, 703, 739, 752, 759, 764, 809, 819, 836, 838, 870, 881, 885, 927, 932, 973, 978, 980, 982, 1001, 1023, 1044, 1050, 1082, 1093, 1102, 1105, 1114, 1123, 1160, 1160, 1181, 1186, 1211, 1214, 1224, 1267, 1271, 1275, 1290, 1304, 1324, 1338, 1356, 1370, 1372, 1381, 1399, 1400, 1410, 1414, 1442, 1454, 1484, 1489, 1491, 1491, 1493, 1498, 1504, 1523, 1542, 1560, 1610, 1631, 1639, 1669, 3004, 3010, 3015, 3023, 3030, 3046, 3055, 3076, 3082, 3086, 3125, 3135, 3175, 3177, 3188, 3194, 3202, 3219, 3250, 3686
Zero-point energy: 9.486 eV
Entropy at 298.15 K (vibrations below 60 cm^-1 counted as 60): 547.9 J/(mol K)
Rotational constants (GHz): 0.465, 0.242, 0.233

### C[C@H](c1c[nH]c2ccccc12)[C@@H]1COc2[nH]ccc21, C16H16N2O

35
C[C@H](c1c[nH]c2ccccc12)[C@@H]1COc2[nH]ccc21 C16H16N2O
C 0.4692 -1.8902 -1.3718
C 0.0360 1.9556 -2.0227
H -0.7565 2.6654 -1.7909
C -3.8831 -0.7330 1.2108
O 1.3558 -2.1474 -0.2359
C -0.5232 0.5721 -0.0008
C -3.6216 -0.5849 2.5847
C 3.9674 0.2191 -0.1168
H 1.3652 1.3436 0.8763
H -1.2509 0.2540 -1.9469
H 3.3990 1.5818 -1.7176
C 2.1104 -0.2298 -1.3108
H -4.3793 -0.8674 3.3018
H 0.6929 -2.6457 -2.1238
H 4.8942 0.5833 0.2866
C -1.4645 0.2653 2.0725
H -4.8403 -1.1237 0.8955
H -0.5486 -2.0111 -1.0084
C 2.2919 -1.1909 -0.3709
C -2.4122 -0.0844 3.0342
H 0.2471 0.9896 3.0859
C 0.3621 0.9603 0.9708
H 0.9569 2.3209 -1.5688
C -2.9386 -0.3843 0.2623
H -2.2124 0.0290 4.0911
H 3.7642 -1.5359 1.0993
C -0.3096 0.5695 -1.4854
C 0.7562 -0.4605 -1.9183
N -0.2007 0.7781 2.2155
H 0.7700 -0.4907 -3.0103
H 0.1752 1.9308 -3.1048
N 3.3963 -0.9549 0.3710
C 3.1895 0.6918 -1.1494
C -1.7026 0.1236 0.6877
H -3.1557 -0.4993 -0.7917

Vibrational wavenumbers, cm⁻¹: 21, 51, 60, 104, 127, 147, 181, 221, 240, 254, 259, 294, 324, 373, 408, 417, 428, 468, 482, 509, 558, 588, 613, 623, 642, 656, 664, 685, 710, 746, 748, 774, 777, 816, 837, 846, 853, 865, 892, 934, 941, 960, 979, 990, 1016, 1031, 1034, 1053, 1063, 1075, 1113, 1126, 1135, 1151, 1166, 1171, 1225, 1245, 1250, 1269, 1280, 1305, 1323, 1329, 1350, 1365, 1372, 1376, 1409, 1411, 1438, 1464, 1491, 1500, 1503, 1507, 1510, 1527, 1578, 1589, 1622, 1650, 1667, 3017, 3031, 3039, 3066, 3107, 3120, 3131, 3172, 3180, 3192, 3204, 3237, 3246, 3277, 3692, 3695
Zero-point energy: 7.883 eV
Entropy at 298.15 K (vibrations below 60 cm^-1 counted as 60): 516.2 J/(mol K)
Rotational constants (GHz): 0.765, 0.280, 0.263

### C[C@H](c1c[nH]cn1)[C@H]1C[C@H]2[C@@H]1CO[C@@H]1C[C@H]([Si](C)(C)C)CCC[C@@H]21, C20H34N2OSi

58
C[C@H](c1c[nH]cn1)[C@H]1C[C@H]2[C@@H]1CO[C@@H]1C[C@H]([Si](C)(C)C)CCC[C@@H]21 C20H34N2OSi
O -1.5331 -1.5565 -0.0137
H 1.2435 -0.2281 -1.7992
H -0.3362 -2.0411 -1.6083
H -0.0104 1.5897 2.8357
H 1.5435 1.1869 0.2402
C 0.9154 2.4306 -5.3957
C 0.6281 1.4702 0.7700
H 1.1200 -2.0064 2.7653
H 2.2669 -0.1996 1.9243
C 0.5850 -1.0745 2.9888
C 0.2950 1.2267 -5.2035
C -1.4418 -0.2454 -2.0672
H 2.5785 2.8587 -6.6594
H -1.1788 -2.0406 2.2363
C -0.8640 0.8928 -4.3191
H 2.1049 -2.5771 5.4750
C 0.5654 0.5233 -2.2041
H -0.7713 0.3744 6.5000
C -0.6873 -1.0724 2.1318
H 2.1706 0.2747 3.5935
H 1.5862 2.2242 2.5175
N 1.9275 2.1876 -6.2972
C -1.1273 -2.5259 5.0876
H -2.3624 1.0287 -5.8819
H 0.4241 2.5071 0.4874
C 1.5587 0.0909 2.7061
H 2.4743 -0.8647 5.6722
C 0.9067 1.4057 2.2705
H 0.7337 3.4071 -4.9858
H -0.7879 -3.4821 4.6853
Si 0.1529 -1.1887 4.8211
H -2.0729 -2.2786 4.6037
C -2.0119 0.3104 -5.1415
H 0.2068 1.2493 5.3238
H -0.1089 -1.0124 -3.7060
H 2.5640 0.4098 -7.2963
H -2.0734 -2.2998 -1.8093
H -1.4033 -0.3266 2.4923
H -1.6700 -0.5792 -5.6690
H -1.3236 -2.6649 6.1520
H 1.1518 1.3781 -2.5389
H -1.0212 1.8025 -1.4743
H 1.4684 -1.6889 6.8579
C 1.8770 0.8667 -6.6053
H -1.4609 1.0026 0.6817
C -0.4271 -0.0835 -3.2281
H -1.1970 1.8221 -3.8450
C -0.4797 -0.8509 0.6390
H -2.8521 0.0370 -4.5041
C -0.5212 0.4450 5.4399
H 0.4780 -1.2990 0.3284
H -2.4851 -0.0021 -2.2695
H -1.4281 0.7341 4.9060
C 1.6942 -1.6174 5.7926
N 0.9097 0.2545 -5.9679
C -0.5289 0.6255 0.2429
C -0.6369 0.8015 -1.2667
C -1.3280 -1.6125 -1.4119

Vibrational wavenumbers, cm⁻¹: 22, 27, 38, 42, 56, 69, 80, 103, 122, 142, 149, 156, 165, 174, 186, 194, 202, 209, 212, 227, 240, 262, 278, 283, 298, 300, 314, 358, 366, 405, 424, 457, 482, 500, 504, 508, 535, 554, 612, 657, 667, 675, 686, 697, 700, 709, 720, 739, 763, 764, 772, 793, 834, 837, 842, 856, 858, 861, 873, 894, 906, 930, 942, 946, 959, 965, 984, 995, 1008, 1015, 1031, 1044, 1055, 1063, 1086, 1090, 1098, 1107, 1117, 1125, 1134, 1143, 1153, 1171, 1187, 1191, 1209, 1219, 1235, 1238, 1252, 1263, 1270, 1277, 1286, 1287, 1288, 1294, 1295, 1301, 1306, 1323, 1327, 1327, 1334, 1349, 1361, 1366, 1374, 1375, 1387, 1392, 1397, 1405, 1408, 1415, 1421, 1459, 1460, 1461, 1470, 1471, 1472, 1478, 1489, 1489, 1490, 1500, 1504, 1507, 1508, 1513, 1529, 1607, 2942, 2978, 2985, 2994, 3008, 3011, 3016, 3017, 3023, 3025, 3026, 3026, 3038, 3041, 3043, 3052, 3054, 3060, 3068, 3071, 3081, 3097, 3104, 3105, 3107, 3108, 3110, 3110, 3112, 3115, 3123, 3259, 3276, 3679
Zero-point energy: 13.957 eV
Entropy at 298.15 K (vibrations below 60 cm^-1 counted as 60): 708.5 J/(mol K)
Rotational constants (GHz): 0.595, 0.082, 0.078

### C[C@H](c1c[nH]cn1)[C@H]1C[C@H]2[C@@H]1CO[C@@H]1C[C@@H]([Si](C)(C)C)CCC[C@@H]21, C20H34N2OSi

58
C[C@H](c1c[nH]cn1)[C@H]1C[C@H]2[C@@H]1CO[C@@H]1C[C@@H]([Si](C)(C)C)CCC[C@@H]21 C20H34N2OSi
H 2.7243 5.0010 1.2625
H -1.0015 0.4695 -0.6474
H -1.2102 -5.0679 1.0257
H 0.7863 -0.4865 -2.2890
H -2.5243 -4.6223 2.1139
C -2.0812 -2.0422 0.1300
H -0.1650 -3.0597 -0.1072
H 4.3317 3.1135 1.4029
C -0.2809 0.3977 0.1769
C 1.6546 -0.3184 -1.6397
H 2.0812 2.3453 1.5386
C 2.7230 3.9615 -0.7206
C -1.0022 0.6960 1.4926
C 4.7582 3.0466 0.4005
H 4.1306 2.7113 -1.6251
C -0.6226 -2.0962 -0.3536
C 1.2723 5.2807 -1.5984
H -2.6222 -1.3203 -0.4954
C -4.7723 -3.5093 0.0328
H 2.1198 0.5714 1.4811
H 1.6410 1.7824 -2.1302
C 2.9608 1.4728 -0.3467
H -1.4761 -4.4789 -2.0274
H 1.0182 6.4934 0.1121
H 5.4703 2.2222 0.4030
N 1.4580 5.7044 -0.3229
H -2.6501 0.1879 2.7499
C 0.3142 -1.0231 0.1970
H 0.5959 5.7707 -2.2769
H -5.0429 -3.1530 1.0277
C -2.3047 -0.0586 1.7427
H -3.0567 -5.2571 -2.0847
H 0.5584 -1.2669 1.2335
H 5.2979 3.9713 0.1998
C -2.5449 -4.3138 -1.8867
C -2.2471 -1.5795 1.5897
H -3.1774 -1.9802 2.0030
H -2.8731 -3.5943 -2.6390
C 2.3905 4.8700 0.2499
H -2.7504 -5.9180 0.9414
H 0.3426 2.4273 -0.1620
C 0.7990 1.4401 -0.0711
C 2.0186 1.4758 0.8841
C 3.6681 2.8028 -0.6384
H -0.6089 -2.0269 -1.4444
N 2.0146 4.2365 -1.8757
H 2.5435 -0.6491 -2.1770
H -5.1679 -2.7987 -0.6948
O 1.5708 -1.1305 -0.4798
H -0.3031 0.4949 2.3106
C -2.2915 -4.9402 1.0965
H 3.7167 0.6846 -0.3205
H -1.2182 1.7675 1.5329
H -1.4463 -1.9971 2.2077
C 1.7521 1.1409 -1.2563
Si -2.9206 -3.7038 -0.1592
H -5.2805 -4.4620 -0.1247
H -3.0706 0.3142 1.0555

Vibrational wavenumbers, cm⁻¹: 22, 30, 38, 47, 63, 76, 93, 115, 119, 135, 141, 156, 164, 167, 176, 184, 195, 211, 220, 225, 246, 254, 278, 292, 306, 319, 324, 356, 372, 401, 430, 460, 464, 493, 512, 524, 553, 582, 621, 645, 663, 676, 686, 696, 697, 720, 725, 758, 759, 768, 782, 809, 819, 820, 834, 851, 858, 861, 869, 895, 915, 919, 941, 946, 946, 951, 956, 984, 1016, 1022, 1032, 1048, 1057, 1066, 1079, 1097, 1105, 1108, 1113, 1128, 1134, 1135, 1142, 1148, 1155, 1183, 1215, 1228, 1237, 1242, 1242, 1248, 1259, 1267, 1279, 1286, 1287, 1294, 1295, 1306, 1318, 1323, 1330, 1336, 1339, 1346, 1358, 1368, 1370, 1378, 1389, 1392, 1400, 1402, 1409, 1410, 1417, 1458, 1460, 1461, 1470, 1471, 1472, 1477, 1478, 1487, 1488, 1493, 1500, 1502, 1504, 1510, 1527, 1597, 2982, 2986, 2994, 3007, 3011, 3011, 3013, 3024, 3025, 3025, 3031, 3034, 3034, 3045, 3048, 3048, 3054, 3058, 3061, 3066, 3082, 3088, 3104, 3104, 3106, 3107, 3109, 3110, 3112, 3116, 3117, 3260, 3278, 3682
Zero-point energy: 13.957 eV
Entropy at 298.15 K (vibrations below 60 cm^-1 counted as 60): 705.0 J/(mol K)
Rotational constants (GHz): 0.527, 0.096, 0.092

### C[C@H](c1c[nH]cn1)c1cccnn1, C9H10N4

23
C[C@H](c1c[nH]cn1)c1cccnn1 C9H10N4
C -0.0258 -0.7534 0.9386
C 1.8067 1.4293 -1.1081
H -1.5917 -0.7526 -0.5417
C 0.5885 1.1302 -0.5640
H -1.7690 1.4179 0.8195
H -0.6158 2.6046 1.4243
H -2.0035 -3.2305 -0.2108
C -1.2487 -2.6924 0.3438
H 2.7944 1.4544 -0.6863
N 0.5008 -2.7475 1.9836
H -0.5521 -4.4096 1.4649
N 0.7082 -1.4383 1.8138
N 1.5589 1.7234 -2.4284
H -1.0837 1.2336 2.4438
H 1.1752 0.8773 1.4482
C 0.2236 1.5912 -2.6255
H 2.2378 1.9890 -3.1170
N -0.3965 1.2357 -1.5261
C -1.0338 -1.3473 0.1675
H -0.2395 1.7671 -3.5807
C 0.2812 0.7226 0.8439
C -0.8715 1.5462 1.4224
C -0.4437 -3.3509 1.2742

Vibrational wavenumbers, cm⁻¹: 33, 49, 87, 155, 182, 233, 263, 294, 333, 374, 430, 524, 558, 625, 635, 661, 714, 733, 768, 780, 815, 835, 842, 947, 960, 967, 994, 1018, 1025, 1065, 1077, 1092, 1096, 1113, 1139, 1179, 1192, 1234, 1279, 1302, 1318, 1328, 1377, 1408, 1434, 1469, 1473, 1501, 1506, 1529, 1599, 1607, 1629, 3043, 3079, 3124, 3130, 3187, 3200, 3212, 3262, 3281, 3680
Zero-point energy: 5.020 eV
Entropy at 298.15 K (vibrations below 60 cm^-1 counted as 60): 432.3 J/(mol K)
Rotational constants (GHz): 1.685, 0.505, 0.483

### C[C@H](c1cc(B(O)O)c(C(F)F)nn1)C(C)(C)C, C11H17BF2N2O2

35
C[C@H](c1cc(B(O)O)c(C(F)F)nn1)C(C)(C)C C11H17BF2N2O2
B -0.1123 1.1788 -3.3941
H 0.2317 2.6318 -2.1339
H -3.3024 -1.5992 -3.1448
H -0.1941 1.7793 0.9449
H -1.7668 -0.0090 1.7748
H 2.6491 0.1410 0.5894
C -0.4726 0.1446 -2.2403
H 0.5852 -1.8842 1.6071
C 2.3156 -0.8526 0.8887
O -0.1110 0.8751 -4.7074
N -1.0084 -1.6651 -0.1782
C 0.0096 -0.8095 -0.0758
F -3.0057 0.2989 -3.7077
H 1.1514 0.7694 -0.9851
H -1.4219 0.5546 3.4110
O 0.2992 2.4335 -3.0671
H -0.4510 0.0014 -4.9086
C -1.1031 -0.1360 2.6293
H 2.2413 0.2668 3.3583
N -1.7802 -1.6435 -1.2630
H 2.5594 -1.5425 0.0814
C 0.3563 0.1334 2.2630
H -1.2311 -1.1540 2.9978
C -1.5241 -0.7894 -2.2443
C 1.2090 -0.0406 3.5203
F -1.8521 -1.3751 -4.5017
C 0.4821 1.5768 1.7763
C 0.8173 -0.9003 1.1931
C -2.4953 -0.9126 -3.3803
H 0.8042 0.5708 4.3272
H 1.4995 1.8197 1.4672
H 2.8952 -1.1460 1.7602
H 0.2149 2.2575 2.5852
H 1.2079 -1.0800 3.8526
C 0.3032 0.1063 -1.0958

Vibrational wavenumbers, cm⁻¹: 30, 42, 50, 61, 89, 116, 125, 143, 172, 218, 231, 240, 250, 263, 272, 287, 294, 319, 334, 357, 371, 393, 417, 429, 493, 512, 514, 529, 555, 603, 611, 632, 663, 699, 722, 752, 825, 828, 887, 921, 948, 950, 954, 962, 1005, 1016, 1024, 1047, 1056, 1072, 1083, 1104, 1119, 1131, 1166, 1209, 1237, 1261, 1269, 1276, 1324, 1344, 1355, 1381, 1386, 1402, 1405, 1412, 1420, 1434, 1458, 1474, 1486, 1489, 1492, 1506, 1510, 1516, 1520, 1527, 1563, 1627, 3027, 3029, 3034, 3045, 3051, 3102, 3103, 3104, 3110, 3113, 3116, 3117, 3137, 3152, 3178, 3864, 3900
Zero-point energy: 7.709 eV
Entropy at 298.15 K (vibrations below 60 cm^-1 counted as 60): 576.3 J/(mol K)
Rotational constants (GHz): 0.768, 0.237, 0.211